# Vibrations, calculated (gas phase, harmonic)

## CCOC[P@](C)c1cncnc1F, C8H12FN2OP

Vibrational wavenumbers, cm⁻¹: 25, 36, 61, 91, 126, 138, 168, 208, 237, 248, 250, 277, 288, 381, 386, 428, 480, 510, 580, 592, 702, 725, 754, 794, 822, 844, 884, 900, 911, 946, 952, 1004, 1054, 1080, 1145, 1158, 1184, 1189, 1235, 1257, 1282, 1306, 1312, 1320, 1331, 1403, 1427, 1435, 1464, 1473, 1481, 1492, 1493, 1508, 1533, 1588, 1627, 2977, 2989, 3024, 3036, 3041, 3050, 3128, 3131, 3136, 3141, 3197, 3203
Zero-point energy: 517.9 kJ/mol
Entropy at 298.15 K (vibrations below 60 cm^-1 counted as 60): 490.7 J/(mol K)
Rotational constants (GHz): 0.876, 0.509, 0.458

## CCOC[P@](C)c1cnoc1, C7H12NO2P

Vibrational wavenumbers, cm⁻¹: 34, 58, 63, 98, 126, 143, 174, 196, 242, 255, 276, 328, 405, 432, 480, 611, 654, 706, 757, 821, 844, 870, 872, 900, 911, 913, 927, 944, 996, 1053, 1142, 1151, 1158, 1162, 1188, 1256, 1258, 1306, 1320, 1331, 1336, 1403, 1435, 1468, 1472, 1477, 1486, 1494, 1509, 1533, 1602, 2973, 2991, 3019, 3027, 3043, 3049, 3130, 3130, 3134, 3144, 3264, 3268
Zero-point energy: 489.0 kJ/mol
Entropy at 298.15 K (vibrations below 60 cm^-1 counted as 60): 467.3 J/(mol K)
Rotational constants (GHz): 1.307, 0.642, 0.497

## CCOC[P@](CCl)[C@]1(OC(=O)n2cnnn2)[C@H](Cl)CC[C@@H]1NO, C11H18Cl2N5O4P

Vibrational wavenumbers, cm⁻¹: 25, 32, 39, 54, 68, 72, 80, 101, 107, 118, 126, 143, 162, 165, 177, 186, 199, 219, 235, 251, 252, 262, 273, 293, 312, 326, 368, 381, 407, 416, 468, 483, 492, 512, 594, 610, 644, 648, 718, 746, 758, 777, 788, 804, 809, 822, 828, 853, 877, 888, 892, 902, 936, 944, 954, 971, 980, 1005, 1030, 1049, 1064, 1080, 1089, 1122, 1136, 1144, 1151, 1166, 1184, 1188, 1208, 1227, 1228, 1254, 1263, 1275, 1284, 1298, 1305, 1334, 1343, 1345, 1352, 1361, 1370, 1405, 1406, 1431, 1435, 1451, 1486, 1486, 1490, 1502, 1506, 1508, 1517, 1531, 1809, 2979, 2992, 3027, 3052, 3054, 3055, 3078, 3086, 3095, 3111, 3132, 3137, 3158, 3165, 3177, 3301, 3508, 3756
Zero-point energy: 826.8 kJ/mol
Entropy at 298.15 K (vibrations below 60 cm^-1 counted as 60): 685.0 J/(mol K)
Rotational constants (GHz): 0.320, 0.173, 0.168

## CCOC[P@](CCl)[C@]1(OC(=O)n2cnnn2)[C@H](NO)CC[C@H]1Cl, C11H18Cl2N5O4P

Vibrational wavenumbers, cm⁻¹: 24, 42, 49, 55, 56, 73, 77, 84, 101, 111, 124, 132, 136, 146, 168, 179, 196, 199, 204, 228, 234, 258, 273, 298, 322, 327, 337, 367, 391, 405, 438, 476, 495, 527, 647, 651, 669, 682, 708, 720, 745, 752, 759, 770, 802, 808, 814, 855, 875, 888, 893, 897, 928, 954, 960, 1002, 1008, 1017, 1021, 1050, 1062, 1094, 1106, 1122, 1137, 1143, 1149, 1172, 1179, 1200, 1210, 1228, 1230, 1244, 1249, 1272, 1279, 1311, 1316, 1317, 1328, 1340, 1350, 1356, 1370, 1399, 1402, 1424, 1448, 1459, 1482, 1488, 1497, 1499, 1505, 1512, 1517, 1527, 1835, 3016, 3020, 3048, 3059, 3060, 3065, 3070, 3090, 3100, 3121, 3126, 3135, 3138, 3168, 3192, 3302, 3521, 3786
Zero-point energy: 826.5 kJ/mol
Entropy at 298.15 K (vibrations below 60 cm^-1 counted as 60): 697.4 J/(mol K)
Rotational constants (GHz): 0.242, 0.207, 0.155

## CCOCS(=O)(=O)/C(=C\c1cncnn1)c1cc(C)c(O)cn1, C14H16N4O4S

Vibrational wavenumbers, cm⁻¹: 19, 28, 44, 45, 59, 71, 80, 92, 118, 126, 145, 153, 186, 192, 218, 226, 236, 252, 273, 286, 311, 332, 336, 364, 376, 386, 416, 445, 458, 484, 508, 531, 555, 580, 610, 636, 642, 655, 695, 761, 774, 783, 790, 824, 845, 861, 885, 904, 907, 910, 939, 976, 998, 1007, 1029, 1041, 1052, 1065, 1082, 1141, 1150, 1157, 1159, 1183, 1190, 1202, 1217, 1267, 1283, 1288, 1302, 1308, 1315, 1330, 1338, 1343, 1376, 1406, 1408, 1415, 1425, 1438, 1440, 1471, 1486, 1492, 1496, 1511, 1526, 1540, 1549, 1604, 1628, 1654, 1673, 3019, 3022, 3046, 3050, 3077, 3113, 3130, 3131, 3137, 3138, 3139, 3152, 3176, 3213, 3241, 3829
Zero-point energy: 783.1 kJ/mol
Entropy at 298.15 K (vibrations below 60 cm^-1 counted as 60): 655.7 J/(mol K)
Rotational constants (GHz): 0.371, 0.166, 0.126

## CCOCS(=O)(=O)C1(P(C)C)CCCC1, C10H21O3PS

Vibrational wavenumbers, cm⁻¹: 16, 43, 60, 88, 97, 128, 150, 169, 182, 193, 213, 222, 232, 244, 255, 269, 288, 297, 316, 329, 336, 373, 394, 498, 513, 548, 576, 665, 693, 726, 734, 768, 826, 835, 843, 861, 873, 883, 907, 928, 948, 961, 973, 974, 986, 1052, 1054, 1093, 1095, 1142, 1146, 1184, 1190, 1202, 1209, 1271, 1272, 1292, 1309, 1317, 1324, 1330, 1333, 1349, 1357, 1360, 1364, 1406, 1439, 1462, 1464, 1468, 1475, 1483, 1492, 1493, 1498, 1500, 1510, 1517, 1537, 3013, 3020, 3030, 3036, 3046, 3050, 3057, 3061, 3068, 3093, 3103, 3107, 3114, 3115, 3118, 3118, 3125, 3131, 3135, 3137, 3158
Zero-point energy: 808.9 kJ/mol
Entropy at 298.15 K (vibrations below 60 cm^-1 counted as 60): 563.1 J/(mol K)
Rotational constants (GHz): 0.707, 0.361, 0.329